Computed heats of reaction (gas phase, 298.15 K, ±0.6 kcal/mol)

| reaction | ΔH (kcal/mol) |
| --- | --- |
| CC(=O)O (acetic acid) + CC(O)C#N ⇌ N#CC(O)CC(=O)O + C (methane) | -2.3 |